Enthalpies of homolysis, calculated (gas phase, 298.15 K, ±0.02 eV):

COCCC(C)C(C)C

bond,radicals formed,enthalpy of homolysis (eV)
C-O,methyl radical ([CH3]) + CC(C)C(C)CC[O],3.634
C-C,C[CH]CCOC + isopropyl radical (C[CH]C),3.664
C-C,[CH2]OC + [CH2]C(C)C(C)C,3.722
C-O,methoxy radical (C[O]) + [CH2]CC(C)C(C)C,3.725
C-C,[CH2]COC + C[CH]C(C)C,3.776
C-C,C[CH]C(C)CCOC + methyl radical ([CH3]),3.776
C-C,COCC[CH]C(C)C + methyl radical ([CH3]),3.787
C-H,CO[CH]CC(C)C(C)C + hydrogen atom ([H]),4.104
C-H,COCCC(C)[C](C)C + hydrogen atom ([H]),4.150
C-H,[CH2]OCCC(C)C(C)C + hydrogen atom ([H]),4.168
C-H,COCC[C](C)C(C)C + hydrogen atom ([H]),4.175
C-H,COC[CH]C(C)C(C)C + hydrogen atom ([H]),4.301
C-H,[CH2]C(CCOC)C(C)C + hydrogen atom ([H]),4.366
C-H,[CH2]C(C)C(C)CCOC + hydrogen atom ([H]),4.383

NCc1cc(O)ccn1

bond,radicals formed,enthalpy of homolysis (eV)
C-N,amino radical ([NH2]) + [CH2]c1cc(O)ccn1,3.281
C-H,N[CH]c1cc(O)ccn1 + hydrogen atom ([H]),3.357
C-C,[CH2]N + Oc1c[c]ncc1,4.017
O-H,NCc1cc([O])ccn1 + hydrogen atom ([H]),4.095
N-H,[NH]Cc1cc(O)ccn1 + hydrogen atom ([H]),4.345
C-H,NCc1cc(O)c[c]n1 + hydrogen atom ([H]),4.659
C-O,NCc1c[c]ccn1 + hydroxyl radical ([OH]),4.882
C-H,NCc1[c]c(O)ccn1 + hydrogen atom ([H]),4.940
C-H,NCc1cc(O)[c]cn1 + hydrogen atom ([H]),4.986

CC(C)(C)c1ncns1

bond,radicals formed,enthalpy of homolysis (eV)
C-C,methyl radical ([CH3]) + C[C](C)c1ncns1,3.201
C-H,[CH2]C(C)(C)c1ncns1 + hydrogen atom ([H]),4.406
C-C,tert-butyl radical (C[C](C)C) + [c]1ncns1,4.468
C-H,CC(C)(C)c1n[c]ns1 + hydrogen atom ([H]),4.908